Bond strengths, calculated (isolated molecules, 298.15 K, some bonds left out, from a machine-learned potential, ±0.5 kcal/mol):

**C=CC(O)C(=O)OCSC**

bond: radicals formed | bond dissociation enthalpy (kcal/mol)
C-S: [CH2]OC(=O)C(O)C=C + C[S] | 72.5
C-H: C=C[C](O)C(=O)OCSC + [H] | 73.1
C-C: C=C[CH]O + CSCO[C]=O | 74.2
C-S: C=CC(O)C(=O)OC[S] + [CH3] | 74.8
C-O: C=C[CH]C(=O)OCSC + [OH] | 77.0
C-O: C=CC(O)C([O])=O + [CH2]SC | 84.0
C-C: [CH]=C + CSCOC(=O)[CH]O | 85.7
C-H: C=CC(O)C(=O)O[CH]SC + [H] | 94.9
C-H: [CH2]SCOC(=O)C(O)C=C + [H] | 95.8
C-H: C=[C]C(O)C(=O)OCSC + [H] | 110.8
O-H: C=CC([O])C(=O)OCSC + [H] | 111.4
C-H: [CH]=CC(O)C(=O)OCSC + [H] | 112.6

**CN(C)c1ccc(C#CCl)cc1**

C-N: [CH3] + C[N]c1ccc(C#CCl)cc1 | 69.4
C-H: [CH2]N(C)c1ccc(C#CCl)cc1 + [H] | 90.1
C-N: C[N]C + ClC#Cc1cc[c]cc1 | 95.5
C-Cl: [C]#Cc1ccc(N(C)C)cc1 + [Cl] | 101.6
C-H: CN(C)c1[c]cc(C#CCl)cc1 + [H] | 111.4
C-H: CN(C)c1c[c]c(C#CCl)cc1 + [H] | 113.4
C-C: CN(C)c1cc[c]cc1 + [C]#CCl | 141.3

**O=CN1CCC(C2CC2)C1**

C-H: O=CN1[CH]C(C2CC2)CC1 + [H] | 91.4
C-H: O=CN1[CH]CC(C2CC2)C1 + [H] | 91.6
C-N: [CH]=O + C1CC(C2CC2)C[N]1 | 92.4
C-H: O=[C]N1CCC(C2CC2)C1 + [H] | 93.8
C-H: O=CN1CC[C](C2CC2)C1 + [H] | 96.1
C-C: O=CN1C[CH]CC1 + [CH]1CC1 | 97.8
C-H: O=CN1C[CH]C(C2CC2)C1 + [H] | 99.1
C-H: O=CN1CCC([C]2CC2)C1 + [H] | 106.8
C-H: O=CN1CCC(C2[CH]C2)C1 + [H] | 109.0

**CNc1ncc(C)[nH]1**

C-N: [CH3] + Cc1cnc([NH])[nH]1 | 63.5
N-H: CNC1=NC=C(C)[N]1 + [H] | 76.5
C-H: [CH2]c1cnc(NC)[nH]1 + [H] | 86.0
C-H: [CH2]Nc1ncc(C)[nH]1 + [H] | 92.1
C-N: C[NH] + Cc1cn[c][nH]1 | 105.9
C-C: CNc1nc[c][nH]1 + [CH3] | 111.4
C-H: CNc1n[c]c(C)[nH]1 + [H] | 117.7

**CC(=O)NCSCC(F)(F)F**

C-S: [CH2]NC(C)=O + FC(F)(F)C[S] | 69.8
C-S: CC(=O)NC[S] + [CH2]C(F)(F)F | 76.7
C-C: [CH3] + O=[C]NCSCC(F)(F)F | 90.0
C-N: CC([NH])=O + [CH2]SCC(F)(F)F | 90.8
C-H: CC(=O)N[CH]SCC(F)(F)F + [H] | 91.7
C-C: [CH2]SCNC(C)=O + F[C](F)F | 92.6
C-H: CC(=O)NCS[CH]C(F)(F)F + [H] | 95.0
C-N: C[C]=O + [NH]CSCC(F)(F)F | 97.2
C-H: [CH2]C(=O)NCSCC(F)(F)F + [H] | 98.6
N-H: CC(=O)[N]CSCC(F)(F)F + [H] | 108.6
C-F: CC(=O)NCSC[C](F)F + [F] | 126.0

**CCc1cc(N)cc(Br)c1**

C-C: [CH3] + [CH2]c1cc(N)cc(Br)c1 | 77.9
C-Br: CCc1c[c]cc(N)c1 + [Br] | 82.4
C-H: C[CH]c1cc(N)cc(Br)c1 + [H] | 87.6
N-H: CCc1cc([NH])cc(Br)c1 + [H] | 91.6
C-C: [CH2]C + Nc1c[c]cc(Br)c1 | 102.3
C-N: CCc1c[c]cc(Br)c1 + [NH2] | 104.3
C-H: CCc1[c]c(N)cc(Br)c1 + [H] | 113.7
C-H: CCc1cc(N)[c]c(Br)c1 + [H] | 114.8
C-H: CCc1[c]c(Br)cc(N)c1 + [H] | 114.9